## Geometry and vibrations (computed, gas phase, Å, at the energy minimum)

### CC(C)(C)[C@H]1CCC[C@@H]1CO, C10H20O

Vibrational wavenumbers, cm⁻¹: 55, 79, 114, 184, 207, 215, 234, 262, 266, 281, 300, 321, 328, 365, 391, 426, 507, 528, 566, 624, 785, 840, 877, 885, 903, 940, 947, 950, 958, 985, 990, 1020, 1036, 1041, 1055, 1082, 1118, 1124, 1146, 1193, 1216, 1254, 1262, 1264, 1277, 1296, 1322, 1334, 1342, 1352, 1372, 1378, 1398, 1400, 1404, 1417, 1430, 1486, 1490, 1491, 1496, 1499, 1508, 1513, 1516, 1518, 1525, 2982, 3013, 3022, 3025, 3030, 3034, 3040, 3044, 3048, 3084, 3096, 3097, 3099, 3100, 3103, 3104, 3109, 3110, 3116, 3839
Zero-point energy: 180.1 kcal/mol
Entropy at 298.15 K (vibrations below 60 cm^-1 counted as 60): 451.0 J/(mol K)
Rotational constants (GHz): 1.482, 0.818, 0.641

31
CC(C)(C)[C@H]1CCC[C@@H]1CO C10H20O
H 1.269 1.955 1.251
H -2.083 -1.128 1.114
H 1.455 -2.217 0.365
O 2.919 0.892 1.930
H -0.697 -1.444 -2.101
H -2.686 1.302 -0.535
H -0.260 -2.888 1.980
H -2.532 1.014 -2.270
C -0.755 0.513 -1.136
H 1.696 0.036 -0.286
H -0.813 0.850 0.957
H 1.016 0.810 2.567
H -2.756 -0.345 -1.168
C -0.109 -1.827 1.785
H 0.949 1.861 -1.329
C -2.272 0.625 -1.284
C -0.229 -0.465 -2.188
H -0.406 2.246 -2.387
H -0.231 -1.297 2.732
C 1.256 -1.515 1.177
H -0.449 -0.084 -3.186
H 2.083 -1.578 1.882
C -1.069 -1.265 0.741
C -0.140 1.889 -1.390
H 0.851 -0.597 -2.117
H 3.411 1.072 1.127
H -1.121 -1.958 -0.102
H -0.503 2.618 -0.664
C 1.092 -0.096 0.615
C -0.422 0.063 0.301
C 1.535 0.959 1.619

### CC(=O)N1CCO[C@H](C(=O)O)C1, C7H11NO4

Vibrational wavenumbers, cm⁻¹: 30, 54, 87, 123, 155, 188, 248, 283, 318, 350, 372, 445, 467, 510, 550, 594, 609, 648, 680, 717, 779, 871, 909, 947, 990, 1020, 1034, 1058, 1094, 1101, 1141, 1168, 1234, 1245, 1270, 1287, 1300, 1319, 1367, 1382, 1397, 1403, 1413, 1427, 1471, 1484, 1489, 1497, 1504, 1507, 1732, 1847, 3004, 3018, 3019, 3030, 3053, 3125, 3133, 3143, 3172, 3176, 3702
Zero-point energy: 118.2 kcal/mol
Entropy at 298.15 K (vibrations below 60 cm^-1 counted as 60): 442.7 J/(mol K)
Rotational constants (GHz): 1.744, 0.602, 0.465

23
CC(=O)N1CCO[C@H](C(=O)O)C1 C7H11NO4
O -1.167 -1.572 -0.591
H 1.412 -0.195 -2.250
O -3.192 -1.668 0.964
H -2.897 -2.008 0.106
H 2.812 2.666 0.932
H 1.050 2.833 1.041
N 0.664 0.533 -0.468
C 0.001 -1.594 -1.410
C -0.486 0.528 0.410
C -0.919 -0.914 0.637
H 1.855 1.488 1.847
O -2.257 -0.395 2.534
H -0.275 -2.121 -2.320
C 0.468 -0.187 -1.712
C -2.184 -0.961 1.479
H 0.789 -2.150 -0.893
C 1.780 1.313 -0.307
H -0.131 -1.441 1.187
C 1.874 2.124 0.963
O 2.661 1.340 -1.148
H -1.318 1.078 -0.046
H -0.256 0.981 1.367
H -0.284 0.323 -2.322